**Conformers (calculated, isolated molecules, atoms numbered as in the SMILES, hydrogens last, from a machine-learned potential, ±0.4 kJ/mol)**

CC(C)[C@@H]1C(=O)NC(=O)[C@H]1c1ccncc1

| conformer | shape | ΔE (kJ/mol) |
| --- | --- | --- |
| 1 | C1-C2-C4-C5 59°; C8-C10-C11-C12 58° | 0.0 |
| 2 | C1-C2-C4-C5 -75°; C8-C10-C11-C12 50° | 3.2 |
| 3 | C1-C2-C4-C5 -63°; C8-C10-C11-C12 68° | 4.7 |
| 4 | C1-C2-C4-C5 49°; C8-C10-C11-C12 130° | 4.9 |
| 5 | C1-C2-C4-C5 -179°; C8-C10-C11-C12 69° | 5.1 |

CC(C)(C)CS(=O)(=O)NC[N+](=O)[O-]

| conformer | shape | ΔE (kJ/mol) |
| --- | --- | --- |
| 1 | C1-C2-C5-S6 -75°; C2-C5-S6-O7 36°; C5-S6-N9-C10 -90°; S6-N9-C10-N11 91°; N9-C10-N11-O12 4° | 0.0 |
| 2 | C1-C2-C5-S6 -68°; C2-C5-S6-O7 62°; C5-S6-N9-C10 81°; S6-N9-C10-N11 -90°; N9-C10-N11-O12 -13° | 1.3 |
| 3 | C1-C2-C5-S6 -57°; C2-C5-S6-O7 -65°; C5-S6-N9-C10 77°; S6-N9-C10-N11 -90°; N9-C10-N11-O12 -18° | 1.7 |
| 4 | C1-C2-C5-S6 -178°; C2-C5-S6-O7 70°; C5-S6-N9-C10 107°; S6-N9-C10-N11 77°; N9-C10-N11-O12 -167° | 6.4 |